# Geometry, calculated (gas phase, Å, at the energy minimum)

28
C12H14O2
C 0.2244 2.2143 1.3998
C 0.8548 -0.3698 -1.3212
H 0.9781 -4.4329 -3.0685
H 0.8164 -2.5527 2.2817
C -1.8111 3.5349 2.0885
C -1.1615 0.9759 -0.6458
C 1.2049 -2.8197 -1.7356
H 1.9326 -0.2067 -1.3442
C -1.1208 2.5250 1.2154
C 1.2006 -1.9630 0.5574
C 0.8709 1.2983 0.5758
H 0.7757 2.6929 2.1993
O 0.3340 -2.4767 1.4482
H -1.3358 3.5979 3.0658
H 0.4839 -0.3053 -2.3446
C 0.4991 -3.7279 -2.4054
H 2.2832 -2.7736 -1.8402
H -1.7125 0.4975 -1.4466
C 0.5916 -1.8002 -0.8178
C -1.8044 1.8905 0.1781
H -1.7757 4.5276 1.6382
H -2.8585 3.2761 2.2338
H -2.8505 2.1156 0.0136
O 2.3384 -1.6864 0.8386
H -0.5764 -3.7880 -2.3045
H -0.4815 -1.9739 -0.7431
H 1.9145 1.0652 0.7427
C 0.1856 0.6655 -0.4593

Structure: C=C[C@H](Cc1ccc(C)cc1)C(=O)O

25
C11H11ClO2
H -0.9764 0.7836 2.1432
C -1.0377 -0.6121 -0.1957
H -1.1964 -1.6002 -0.6283
C 0.8454 0.0937 3.0347
H 0.7606 0.7170 3.9125
C -0.5968 0.3318 -1.3279
C -0.0184 -0.6836 0.9078
H -0.3308 -0.3980 -3.9586
O -1.3260 2.2929 -0.1334
H 2.9223 -2.2210 1.6842
C 1.0879 -1.5257 0.7916
C -1.3219 -0.0588 -3.6873
C 1.9373 -0.7495 2.8893
C -1.5992 0.3383 -2.4477
H 0.6523 3.2207 -0.7597
H -1.9926 -0.2591 0.1939
H -2.5940 0.6830 -2.1885
H 0.3760 0.0245 -1.7107
C -0.1269 0.1218 2.0408
H -2.0762 -0.0526 -4.4601
O 0.6796 2.3286 -1.1301
C -0.4779 1.7393 -0.7855
Cl 3.1569 -0.7848 4.1190
H 1.1847 -2.1631 -0.0783
C 2.0681 -1.5668 1.7747

Structure: C=C[C@H](Cc1ccc(Cl)cc1)C(=O)O

24
C10H11NO2
H -0.9016 3.0632 -1.0046
C -1.2311 -1.1947 -1.4044
H 1.4465 -1.2541 0.6097
O 0.5071 1.5553 -1.9631
C 2.3848 1.2570 0.4331
H -3.0839 -2.2666 1.7254
C 0.8899 -0.6761 -0.1282
C 2.8975 1.7069 1.5757
C -2.5593 -1.6062 -1.4016
H 0.4289 0.9549 1.2225
H 1.3828 -0.7917 -1.0933
H 2.2929 1.7831 2.4699
H -0.7541 -0.8944 -2.3272
C -2.5397 -1.9547 0.8431
H -0.7194 -1.5629 1.9072
H 3.9315 2.0106 1.6452
N -3.2213 -1.9825 -0.3055
C -0.5286 -1.1648 -0.2036
O -0.5453 2.5609 -0.2600
H 2.9984 1.1924 -0.4586
C 0.2976 1.6535 -0.7814
C -1.2128 -1.5589 0.9439
H -3.1204 -1.6343 -2.3270
C 0.9595 0.8043 0.2826

Structure: C=C[C@H](Cc1ccncc1)C(=O)O

18
C6H8F2O2
H 0.9698 -0.9416 2.9825
C 0.4975 0.5702 1.5958
H -0.6571 -1.1833 1.2383
H -2.0904 -0.6680 -1.4604
H 0.6931 1.5915 1.2858
F -1.2803 -2.3910 -0.8701
C -0.0762 -0.3838 -0.6654
H -1.4661 0.3242 0.8019
C -0.5069 -0.1998 0.7961
O -0.8411 1.7358 -1.4878
H 1.3179 2.0890 -2.1389
F -0.7037 -1.3619 -2.7075
C -1.1223 -1.1654 -1.4303
C 1.1452 0.0721 2.6467
H 1.8607 0.6630 3.1987
O 1.3264 1.2149 -1.7264
H 0.8647 -0.9287 -0.7244
C 0.0688 0.9629 -1.3346

Structure: C=CC[C@H](C(=O)O)C(F)F